Relaxed molecules, calculated positions (Å). Atoms in no particular order

atom,x (Å),y (Å),z (Å)
Br1,0.776,0.988,1.698
C2,0.427,-0.378,0.376
O3,-1.811,-0.325,-0.477
Br4,-0.153,1.435,-1.796
H5,0.121,-1.275,0.903
C6,-0.699,0.077,-0.514
H7,1.340,-0.521,-0.190

Bonds of each atom but hydrogen, with their lengths:
Br1: C2 1.933
C2: Br1 1.933, H5 1.084, C6 1.506, H7 1.084
O3: C6 1.183
Br4: C6 1.946
C6: C2 1.506, O3 1.183, Br4 1.946

Double bond: O3=C6

SMILES: O=C(Br)CBr

Atoms in the order of the SMILES: O3, C6, Br4, C2, Br1

atom,x (Å),y (Å),z (Å)
C1,-1.840,-1.092,0.205
C2,2.240,3.462,-1.917
H3,2.346,-0.421,0.796
C4,0.622,1.877,-1.155
C5,-3.380,-3.507,2.370
N6,0.438,-0.779,0.589
H7,-2.828,-3.313,3.281
O8,-0.739,-0.297,-0.011
C9,-1.647,-2.349,1.012
O10,-2.868,-0.726,-0.284
C11,1.629,1.181,-0.470
H12,-0.396,1.530,-1.124
H13,4.271,3.185,-1.307
C14,3.261,2.807,-1.253
C15,1.449,-0.037,0.323
H16,-4.307,-4.054,2.457
H17,3.728,1.139,-0.008
C18,-2.937,-3.086,1.189
C19,2.943,1.666,-0.533
H20,-1.192,-2.098,1.969
H21,-3.513,-3.278,0.294
F22,2.531,4.564,-2.620
C23,0.930,3.020,-1.879
H24,-0.909,-2.960,0.487
H25,0.167,3.566,-2.413

Bonds of each atom but hydrogen, with their lengths:
C1: O8 1.375, C9 1.506, O10 1.196
C2: C14 1.383, F22 1.339, C23 1.383
C4: C11 1.403, H12 1.076, C23 1.388
C5: H7 1.083, H16 1.080, C18 1.330
N6: O8 1.406, C15 1.282
O8: C1 1.375, N6 1.406
C9: C1 1.506, C18 1.496, H20 1.089, H24 1.093
O10: C1 1.196
C11: C4 1.403, C15 1.465, C19 1.402
C14: C2 1.383, H13 1.080, C19 1.386
C15: H3 1.084, N6 1.282, C11 1.465
C18: C5 1.330, C9 1.496, H21 1.082
C19: C11 1.402, C14 1.386, H17 1.081
F22: C2 1.339
C23: C2 1.383, C4 1.388, H25 1.080

Double bonds: C1=O10, C5=C18, N6=C15
Aromatic bonds: C2:C14, C2:C23, C4:C11, C4:C23, C11:C19, C14:C19

SMILES: C=CCC(=O)O/N=C\c1ccc(F)cc1

Atoms in the order of the SMILES: C5, C18, C9, C1, O10, O8, N6, C15, C11, C4, C23, C2, F22, C14, C19